Conformers (computed, isolated molecules, atoms numbered as in the SMILES, hydrogens last, machine-learned potential, ±0.4 kJ/mol)

**CSC[C@](C)(N)C#N**

conformer	shape	relative energy (kJ/mol)
1	C1-S2-C3-C4 91°; S2-C3-C4-C5 176°; C3-C4-N6-H17 -178°	0.0
2	C1-S2-C3-C4 -93°; S2-C3-C4-C5 -63°; C3-C4-N6-H17 176°	5.0
3	C1-S2-C3-C4 84°; S2-C3-C4-C5 55°; C3-C4-N6-H17 178°	9.2
4	C1-S2-C3-C4 -152°; S2-C3-C4-C5 -177°; C3-C4-N6-H17 -176°	9.5
5	C1-S2-C3-C4 99°; S2-C3-C4-C5 69°; C3-C4-N6-H17 69°	11.0

**C=CNc1c(Br)sc2nc(C#CC(C)(C)CN)c(C(=O)O)nc12**

conformer	shape	relative energy (kJ/mol)
1	C1-C2-N3-C4 -171°; C2-N3-C4-C5 -34°; C12-C13-C16-N17 58°; C13-C16-N17-H36 60°; C10-C18-C19-O20 -4°; hydrogen bond N17-H···O20 2.20 Å; hydrogen bond O21-H···N22 1.96 Å	0.0
2	C1-C2-N3-C4 177°; C2-N3-C4-C5 25°; C12-C13-C16-N17 -59°; C13-C16-N17-H36 56°; C10-C18-C19-O20 0°; hydrogen bond N17-H···O20 2.21 Å; hydrogen bond O21-H···N22 1.96 Å	0.1
3	C1-C2-N3-C4 7°; C2-N3-C4-C5 -66°; C12-C13-C16-N17 -58°; C13-C16-N17-H36 -62°; C10-C18-C19-O20 -3°; hydrogen bond N17-H···O20 2.20 Å; hydrogen bond O21-H···N22 1.95 Å	1.6
4	C1-C2-N3-C4 -173°; C2-N3-C4-C5 -23°; C12-C13-C16-N17 -69°; C13-C16-N17-H36 -73°; C10-C18-C19-O20 -101°; hydrogen bond O21-H···N17 1.78 Å	1.9
5	C1-C2-N3-C4 -175°; C2-N3-C4-C5 -14°; C12-C13-C16-N17 58°; C13-C16-N17-H36 -57°; C10-C18-C19-O20 -21°; hydrogen bond N17-H···O20 2.20 Å	4.4

**COCC(=O)NCC(=O)N[C@H]1CC[C@H](O)[C@H](OC(F)(F)F)[C@@H]1CO**

conformer	shape	relative energy (kJ/mol)
1	C1-O2-C3-C4 -180°; O2-C3-C4-O5 180°; C3-C4-N6-C7 -176°; C4-N6-C7-C8 -82°; N6-C7-C8-O9 -118°; N10 on C11 equatorial; O15 on C14 equatorial; O17 on C16 axial; C23 on C22 equatorial; hydrogen bond N10-H···O5 1.96 Å; hydrogen bond O24-H···O9 1.87 Å	0.0
2	C1-O2-C3-C4 164°; O2-C3-C4-O5 179°; C3-C4-N6-C7 -169°; C4-N6-C7-C8 79°; N6-C7-C8-O9 101°; N10 on C11 equatorial; O15 on C14 equatorial; O17 on C16 axial; C23 on C22 equatorial; hydrogen bond N10-H···O5 2.00 Å	10.0
3	C1-O2-C3-C4 -85°; O2-C3-C4-O5 166°; C3-C4-N6-C7 -180°; C4-N6-C7-C8 81°; N6-C7-C8-O9 111°; hydrogen bond N10-H···O5 1.99 Å; hydrogen bond O15-H···O24 1.88 Å; hydrogen bond O24-H···O9 1.96 Å	15.4
4	C1-O2-C3-C4 85°; O2-C3-C4-O5 -167°; C3-C4-N6-C7 179°; C4-N6-C7-C8 -82°; N6-C7-C8-O9 -108°; hydrogen bond N10-H···O5 2.00 Å	44.5
5	C1-O2-C3-C4 82°; O2-C3-C4-O5 -166°; C3-C4-N6-C7 176°; C4-N6-C7-C8 -163°; N6-C7-C8-O9 -17°; N10 on C11 equatorial; O15 on C14 equatorial; O17 on C16 axial; C23 on C22 equatorial	48.3

**CO[C@H]1[C@@H](OC)N[C@](OCn2cccn2)(OC(F)(F)F)N1P(C)C**

conformer	shape	relative energy (kJ/mol)
1	C1-O2-C3-C4 91°; C3-C4-O5-C6 80°; N7-C8-O9-C10 55°; C8-O9-C10-N11 93°; O9-C10-N11-C12 49°	0.0
2	C1-O2-C3-C4 72°; C3-C4-O5-C6 180°; N7-C8-O9-C10 -81°; C8-O9-C10-N11 57°; O9-C10-N11-C12 -107°	1.0
3	C1-O2-C3-C4 -59°; C3-C4-O5-C6 -74°; N7-C8-O9-C10 -73°; C8-O9-C10-N11 57°; O9-C10-N11-C12 -101°	3.0
4	C1-O2-C3-C4 -65°; C3-C4-O5-C6 -75°; N7-C8-O9-C10 50°; C8-O9-C10-N11 -83°; O9-C10-N11-C12 -48°	4.4
5	C1-O2-C3-C4 78°; C3-C4-O5-C6 69°; N7-C8-O9-C10 55°; C8-O9-C10-N11 -113°; O9-C10-N11-C12 83°	5.1

**CO[C@H]1[C@@H](OC)N[C@@](OCn2cccn2)(OC(F)(F)F)N1P(C)C**

conformer	shape	relative energy (kJ/mol)
1	C1-O2-C3-C4 92°; C3-C4-O5-C6 81°; N7-C8-O9-C10 61°; C8-O9-C10-N11 -100°; O9-C10-N11-C12 -90°; hydrogen bond N7-H···N15 2.03 Å	0.0
2	C1-O2-C3-C4 87°; C3-C4-O5-C6 71°; N7-C8-O9-C10 -176°; C8-O9-C10-N11 88°; O9-C10-N11-C12 -153°	20.4
3	C1-O2-C3-C4 -65°; C3-C4-O5-C6 -76°; N7-C8-O9-C10 60°; C8-O9-C10-N11 -97°; O9-C10-N11-C12 -85°; hydrogen bond N7-H···N15 2.06 Å	21.0
4	C1-O2-C3-C4 80°; C3-C4-O5-C6 70°; N7-C8-O9-C10 33°; C8-O9-C10-N11 61°; O9-C10-N11-C12 74°; hydrogen bond N7-H···N15 2.16 Å	21.1

**CC#CN[C@H](C(=O)O)P(C)C**

conformer	shape	relative energy (kJ/mol)
1	C3-N4-C5-C6 -94°; N4-C5-C6-O7 -27°; C5-C6-O8-H17 176°; N4-C5-P9-C10 46°	0.0
2	C3-N4-C5-C6 -74°; N4-C5-C6-O7 -30°; C5-C6-O8-H17 178°; N4-C5-P9-C10 -75°	1.5
3	C3-N4-C5-C6 -75°; N4-C5-C6-O7 -36°; C5-C6-O8-H17 177°; N4-C5-P9-C10 161°	2.2
4	C3-N4-C5-C6 -106°; N4-C5-C6-O7 170°; C5-C6-O8-H17 5°; N4-C5-P9-C10 -79°; hydrogen bond O8-H···N4 1.97 Å	6.4
5	C3-N4-C5-C6 -69°; N4-C5-C6-O7 142°; C5-C6-O8-H17 -179°; N4-C5-P9-C10 41°	6.6